Geometry (calculated, isolated molecules, Å, at the energy minimum)

CN[C@@H]1C[C@@H]2[C@@H](NCC[C@H]2Br)[C@H](S(=O)(=O)COC)CS1, C12H23BrN2O3S2

Rotational constants (GHz): 0.271, 0.185, 0.136

43
C12H23BrN2O3S2
C 1.712 -0.675 2.812
H -2.290 -3.820 -1.244
H -4.046 -1.854 -2.036
H 1.503 -2.614 1.905
H -0.418 1.358 1.441
H -0.817 -0.854 1.704
C 0.522 -0.778 0.165
C 1.552 4.352 -1.374
C 0.859 -1.841 2.327
Br 3.777 -1.096 0.879
O -3.116 -2.212 -0.206
H 2.923 0.914 1.983
H 0.314 -2.286 3.159
H 1.163 5.190 -0.782
N -0.103 -1.452 1.301
H 2.467 -1.009 3.524
C -0.570 -0.474 -0.866
H -0.173 3.580 0.436
O -1.830 -1.561 -2.896
C -0.263 0.648 -1.861
H -5.039 -1.715 -0.564
H 0.798 0.717 -2.096
H -1.509 -0.233 -0.360
H 1.071 0.050 3.326
H -4.576 -3.320 -1.171
C -4.257 -2.282 -1.058
H -1.380 -3.180 0.176
H -0.801 0.470 -2.790
S -0.994 -1.973 -1.797
O 0.190 -2.744 -2.056
C 0.331 2.723 -0.036
H 1.212 -1.497 -0.285
S -0.878 2.252 -1.304
C 0.552 1.659 1.040
H 0.912 4.225 -2.244
N 1.600 3.100 -0.631
C 1.370 0.446 0.558
H 2.295 3.169 0.103
C -2.019 -2.930 -0.666
H 1.952 0.761 -0.307
H 1.083 2.148 1.864
C 2.368 0.042 1.646
H 2.554 4.599 -1.717

CN[C@@H]1C[C@@H]2[C@H](NCC[C@@H]2Br)[C@H](S(=O)(=O)COC)CS1, C12H23BrN2O3S2

Rotational constants (GHz): 0.252, 0.218, 0.140

43
C12H23BrN2O3S2
C 0.978 -1.120 -2.420
H -4.566 -0.999 1.830
H 4.617 -0.408 -0.356
H 0.756 0.856 -0.748
S 2.300 0.030 1.663
S -1.870 -1.142 2.104
H 0.196 0.885 1.558
H -1.630 1.235 2.137
O 2.328 0.446 3.037
H -0.511 -1.016 -3.983
O 3.222 1.116 -0.618
C -1.133 -0.153 -0.693
H 0.185 -2.158 1.410
H -0.894 -2.120 -2.655
H 4.592 0.430 -1.929
O 2.985 -1.172 1.265
H -4.670 -0.031 0.357
H 3.876 1.689 1.275
Br -0.866 1.691 -2.918
C -2.265 0.583 1.543
C 2.977 1.412 0.714
H -2.995 0.840 -0.457
C -4.667 0.019 1.444
C 0.360 -0.088 -0.345
H 1.523 -1.962 -2.844
H -1.637 1.855 -0.070
H 5.288 1.238 -0.507
C -2.024 0.840 0.040
H 0.368 -1.277 2.938
H 1.956 -1.324 -0.642
N -3.620 0.927 1.900
C -1.308 -0.096 -2.205
H -5.628 0.419 1.759
C -0.048 -1.233 1.934
H 1.462 -0.195 -2.760
N 1.001 -1.241 -0.965
C -0.461 -1.147 -2.903
H 2.248 2.219 0.778
C 0.568 -0.064 1.170
H -3.680 1.028 2.904
H -1.467 -1.160 -0.424
H -2.359 -0.203 -2.464
C 4.510 0.554 -0.854

CN[C@@H]1C[C@@H]2[C@@H](CCN[C@H]2Cl)[C@@H]2CCC[C@@H](CO)[C@@H]21, C15H27ClN2O

Rotational constants (GHz): 0.513, 0.259, 0.208

46
C15H27ClN2O
N 0.984 2.486 -1.106
O 3.357 1.110 -1.190
H 0.494 -1.408 1.456
H -1.413 2.329 2.116
H -3.413 1.261 1.966
C 0.387 2.810 -2.397
H 1.085 -1.929 -2.678
H 0.252 -3.851 -1.395
H -0.686 3.022 -2.325
H -1.186 -1.467 3.220
H 2.675 1.804 -1.131
H 0.889 3.680 -2.815
C -0.924 -2.151 -0.785
H 0.782 -3.128 0.108
H -3.416 -0.853 2.975
H -1.656 -2.739 -0.227
H -3.424 -1.108 1.228
H -0.829 1.758 -0.338
H 2.044 -0.801 -0.020
C 0.237 1.478 -0.348
H -0.093 0.129 -1.985
C 1.637 -0.667 -1.027
C 0.277 0.064 -0.954
H -1.668 -2.518 1.904
H 1.765 1.091 1.099
C -0.138 0.556 1.972
C 0.735 1.448 1.088
H 0.405 0.375 2.898
C -1.513 -1.476 2.179
N -2.592 0.701 1.795
H -1.716 -0.242 -0.264
C -2.835 -0.718 2.059
C -0.419 -0.821 1.336
C -0.762 -0.764 -0.165
H 2.377 -2.578 -1.684
C 1.420 -2.056 -1.642
H 0.524 1.983 -3.090
H 1.012 3.329 -0.544
C 0.399 -2.896 -0.889
H 0.750 2.461 1.503
C 2.721 0.036 -1.844
H 3.504 -0.691 -2.065
Cl -1.549 1.350 4.248
H -1.333 -2.026 -1.792
H 2.299 0.352 -2.809
C -1.447 1.272 2.360

CN[C@@H]1C[C@@H]2[C@@H]1NC[C@@]2(/N=C/c1ccccc1)S(N)(=O)=O, C14H20N4O2S

Rotational constants (GHz): 0.429, 0.183, 0.151

41
C14H20N4O2S
H 1.519 -1.382 0.535
C 2.802 2.600 0.908
H -2.575 -2.273 -0.874
C 0.624 -1.875 0.908
H -3.176 -0.109 -1.063
H -1.715 -4.567 -1.129
H -2.381 3.069 0.709
C 1.718 3.091 -1.193
C -0.600 -1.908 -0.807
H 0.906 2.905 -1.881
H 2.828 2.047 1.838
C 1.761 2.375 0.007
H -3.883 2.307 0.712
H 0.130 -1.400 -1.445
H -1.755 0.250 -2.062
C 3.793 3.531 0.618
S -2.270 0.918 1.294
H -0.199 -4.395 1.369
H 0.742 -2.139 1.956
O -1.422 1.349 2.364
N -0.686 -3.977 0.588
N -2.896 2.222 0.513
C 3.747 4.239 -0.576
H 4.596 3.703 1.321
H -0.303 -5.570 -0.793
C 0.184 -3.026 -0.067
C -1.131 -5.019 -0.329
H 0.983 -3.503 -0.647
H 4.516 4.963 -0.806
N -0.267 1.167 -0.419
H 0.863 0.863 1.296
H -1.488 -1.663 1.067
C -1.228 0.176 0.030
H -1.767 -5.724 0.201
H 2.676 4.569 -2.409
C 2.708 4.017 -1.481
C -2.119 -0.314 -1.206
C 0.732 1.386 0.347
C -0.696 -1.170 0.501
O -3.370 0.039 1.547
N -1.902 -1.768 -1.442

CN[C@@H]1C[C@H]2[C@@H]1NC[C@@]2(/N=C/c1ccccc1)S(N)(=O)=O, C14H20N4O2S

Rotational constants (GHz): 0.456, 0.176, 0.146

41
C14H20N4O2S
C -0.488 0.810 1.177
H -1.913 -1.045 -0.275
C 0.235 2.736 1.906
H 1.123 5.262 1.816
H -3.866 -2.542 -4.258
H 1.395 -3.428 2.260
H 2.030 0.138 2.093
H 2.127 4.248 0.764
H -1.505 0.754 0.801
H 0.379 -3.675 0.937
H -2.002 -2.933 -5.836
C -2.846 -2.358 -3.950
C 1.762 0.047 1.042
O 0.438 -1.449 3.345
C 0.413 1.936 0.575
H -0.519 3.512 1.765
H -3.390 -1.728 -1.968
C -1.267 -1.659 -2.260
N 1.377 3.327 2.548
C -1.799 -2.577 -4.836
H 0.329 -2.512 -5.127
N 0.887 -3.006 1.496
H 0.340 0.988 3.232
C -0.367 1.485 2.571
C -0.216 -1.884 -3.154
C -2.580 -1.900 -2.665
H 0.796 -1.697 -2.826
C 1.879 4.477 1.806
C -0.484 -2.340 -4.435
N 1.751 1.363 0.395
H 2.462 -0.623 0.551
H 0.088 2.428 -0.338
H 2.771 4.863 2.296
O -1.440 -2.135 1.864
C 0.319 -0.458 0.901
H -1.300 1.620 3.110
C -1.026 -1.173 -0.897
H 1.905 1.225 -0.594
N 0.154 -0.939 -0.470
H 2.112 2.629 2.586
S -0.065 -1.788 2.050

CN[C@@H]1C[C@@H]2C[C@@H](B(O)O)C[C@H](Br)[C@H]2C1, C10H19BBrNO2

Rotational constants (GHz): 0.470, 0.351, 0.221

34
C10H19BBrNO2
C -1.645 0.575 1.400
Br -0.538 1.382 -3.254
C 0.408 -0.393 0.496
H -1.539 1.960 2.873
H -2.206 1.429 -0.545
H 2.526 -3.050 0.469
H 0.021 -1.398 0.275
C 0.193 0.139 -1.925
C 1.707 0.079 -2.069
H -3.928 1.579 2.430
H -0.241 -0.659 2.577
B 2.036 -2.389 -1.305
C -0.195 0.567 -0.533
O 1.603 -2.768 -2.538
H 1.967 -0.253 -3.073
H 0.339 0.958 2.162
H 0.225 1.563 -0.347
H -3.403 3.275 2.358
H -2.145 -0.334 -0.521
C -3.283 2.295 1.903
H -2.401 -0.124 1.783
N -1.877 1.919 1.919
C -0.227 0.098 1.794
H -0.260 -0.819 -2.181
H 1.504 -3.721 -2.604
C 2.329 -0.859 -1.018
C 1.921 -0.426 0.401
H 3.419 -0.758 -1.107
O 2.228 -3.379 -0.378
H 2.101 1.091 -1.941
H -3.633 2.361 0.874
H 2.313 0.574 0.613
H 2.349 -1.089 1.160
C -1.666 0.574 -0.146